Calculated positions (Å), a relaxed molecule. Atoms in the order of the SMILES, hydrogens last

# [N-]=[N+]=CC(=O)Cc1ccccc1

N1: at (-2.809, -2.596, 2.620)
N2: at (-2.185, -1.966, 1.926)
C3: at (-1.446, -1.306, 1.062)
C4: at (-0.979, -2.075, -0.073)
O5: at (-1.244, -3.256, -0.220)
C6: at (-0.151, -1.331, -1.116)
C7: at (0.378, 0.010, -0.697)
C8: at (1.540, 0.102, 0.069)
C9: at (2.008, 1.336, 0.505)
C10: at (1.317, 2.499, 0.178)
C11: at (0.161, 2.419, -0.590)
C12: at (-0.304, 1.182, -1.023)
H13: at (-1.245, -0.273, 1.279)
H14: at (0.658, -2.007, -1.391)
H15: at (-0.792, -1.234, -1.994)
H16: at (2.080, -0.800, 0.327)
H17: at (2.911, 1.390, 1.096)
H18: at (1.681, 3.459, 0.515)
H19: at (-0.377, 3.319, -0.853)
H20: at (-1.204, 1.124, -1.622)

Double bonds: N1=N2, N2=C3, C4=O5
Aromatic bonds: C7:C8, C7:C12, C8:C9, C9:C10, C10:C11, C11:C12